Conformers, calculated (isolated molecules, atoms numbered as in the SMILES, hydrogens last, ±0.1 kcal/mol)

C=C(/C=C/[N+](=O)[O-])c1ccncc1:

| conformer | shape | energy above the lowest (kcal/mol) |
| --- | --- | --- |
| 1 | C1-C2-C3-C4 180°; C3-C4-N5-O6 -180°; C1-C2-C8-C9 -90° | 0.00 |
| 2 | C1-C2-C3-C4 -40°; C3-C4-N5-O6 1°; C1-C2-C8-C9 -30° | 1.02 |
| 3 | C1-C2-C3-C4 -39°; C3-C4-N5-O6 0°; C1-C2-C8-C9 -92° | 3.69 |

C=C(/C=C\[N+](=O)[O-])c1ccncc1:

| conformer | shape | energy above the lowest (kcal/mol) |
| --- | --- | --- |
| 1 | C1-C2-C3-C4 -150°; C3-C4-N5-O6 -145°; C1-C2-C8-C9 -136° | 0.00 |
| 2 | C1-C2-C3-C4 -67°; C3-C4-N5-O6 -39°; C1-C2-C8-C9 -33° | 0.77 |

CP(C)CC(=O)CC(O)O:

| conformer | shape | energy above the lowest (kcal/mol) |
| --- | --- | --- |
| 1 | C1-P2-C4-C5 175°; P2-C4-C5-O6 -107°; C4-C5-C7-C8 122°; C5-C7-C8-O9 -60°; C7-C8-O9-H22 170°; hydrogen bond O10-H···O6 1.97 Å | 0.00 |
| 2 | C1-P2-C4-C5 74°; P2-C4-C5-O6 -9°; C4-C5-C7-C8 122°; C5-C7-C8-O9 -59°; C7-C8-O9-H22 170°; hydrogen bond O10-H···O6 1.96 Å | 1.47 |
| 3 | C1-P2-C4-C5 60°; P2-C4-C5-O6 -80°; C4-C5-C7-C8 -166°; C5-C7-C8-O9 179°; C7-C8-O9-H22 169°; hydrogen bond O10-H···O6 2.06 Å | 1.52 |
| 4 | C1-P2-C4-C5 -73°; P2-C4-C5-O6 4°; C4-C5-C7-C8 116°; C5-C7-C8-O9 -59°; C7-C8-O9-H22 170°; hydrogen bond O10-H···O6 1.99 Å | 1.75 |
| 5 | C1-P2-C4-C5 -78°; P2-C4-C5-O6 -95°; C4-C5-C7-C8 126°; C5-C7-C8-O9 -60°; C7-C8-O9-H22 170°; hydrogen bond O10-H···O6 1.95 Å | 1.90 |

CS(=O)(=O)CC(=O)c1cccc(C(N)=O)c1:

| conformer | shape | energy above the lowest (kcal/mol) |
| --- | --- | --- |
| 1 | C1-S2-C5-C6 -53°; S2-C5-C6-O7 92°; C5-C6-C8-C9 -170°; C11-C12-C13-N14 -159°; C12-C13-N14-H25 173° | 0.00 |
| 2 | C1-S2-C5-C6 64°; S2-C5-C6-O7 -85°; C5-C6-C8-C9 -17°; C11-C12-C13-N14 -164°; C12-C13-N14-H25 19° | 1.42 |
| 3 | C1-S2-C5-C6 146°; S2-C5-C6-O7 -113°; C5-C6-C8-C9 -174°; C11-C12-C13-N14 160°; C12-C13-N14-H25 -18° | 1.72 |
| 4 | C1-S2-C5-C6 66°; S2-C5-C6-O7 -86°; C5-C6-C8-C9 173°; C11-C12-C13-N14 24°; C12-C13-N14-H25 172° | 2.00 |
| 5 | C1-S2-C5-C6 -63°; S2-C5-C6-O7 84°; C5-C6-C8-C9 20°; C11-C12-C13-N14 22°; C12-C13-N14-H25 172° | 2.30 |

C=C(C)BCC(=O)OC:

| conformer | shape | energy above the lowest (kcal/mol) |
| --- | --- | --- |
| 1 | C1-C2-B4-C5 -179°; C2-B4-C5-C6 178°; B4-C5-C6-O7 -92°; C5-C6-O8-C9 -177° | 0.00 |
| 2 | C1-C2-B4-C5 -177°; C2-B4-C5-C6 85°; B4-C5-C6-O7 -91°; C5-C6-O8-C9 -178° | 0.76 |
| 3 | C1-C2-B4-C5 -180°; C2-B4-C5-C6 -107°; B4-C5-C6-O7 -100°; C5-C6-O8-C9 -178° | 0.99 |
| 4 | C1-C2-B4-C5 178°; C2-B4-C5-C6 -100°; B4-C5-C6-O7 -101°; C5-C6-O8-C9 -179° | 1.00 |
| 5 | C1-C2-B4-C5 0°; C2-B4-C5-C6 177°; B4-C5-C6-O7 -94°; C5-C6-O8-C9 -177° | 1.67 |

ON[C@]12CCCS[C@H]1CCC[C@H]1OCN[C@@H]12:

| conformer | shape | energy above the lowest (kcal/mol) |
| --- | --- | --- |
| 1 | H17-O1-N2-C3 -79°; O1-N2-C3-C4 -36°; N2 on C3 axial; C16 on C3 equatorial; C9 on C8 axial; hydrogen bond O1-H···N15 2.10 Å | 0.00 |
| 2 | H17-O1-N2-C3 -120°; O1-N2-C3-C4 -178°; N2 on C3 axial; C16 on C3 equatorial; C9 on C8 axial; hydrogen bond N15-H···O1 2.16 Å | 1.84 |
| 3 | H17-O1-N2-C3 125°; O1-N2-C3-C4 -73°; hydrogen bond N15-H···O1 2.10 Å | 2.03 |
| 4 | H17-O1-N2-C3 86°; O1-N2-C3-C4 -180°; N2 on C3 axial; C16 on C3 equatorial; C9 on C8 axial; hydrogen bond O1-H···N15 2.02 Å | 2.49 |
| 5 | H17-O1-N2-C3 128°; O1-N2-C3-C4 152° | 2.78 |